Computed acidities (isolated molecules, 298.15 K, machine-learned potential, ±2 kJ/mol):

CCNC(=O)NCSC:

ion formed	atom	deprotonation enthalpy (kJ/mol)
CCNC(=O)[N-]CSC	N	1480.5
CC[N-]C(=O)NCSC	N	1484.0

COC(=N)CC=O:

ion formed	atom	deprotonation enthalpy (kJ/mol)
COC(=N)[CH-]C=O	C	1427.8

Cc1c[nH]c(S)n1:

ion formed	atom	deprotonation enthalpy (kJ/mol)
Cc1c[nH]c([S-])n1	S	1403.7
Cc1c[n-]c(S)n1	N	1437.8

CCCOC(=O)C(O)F:

ion formed	atom	deprotonation enthalpy (kJ/mol)
CCCOC(=O)C([O-])F	O	1453.0
CCCOC(=O)[C-](O)F	C	1575.7

CON1CCNCC1:

ion formed	atom	deprotonation enthalpy (kJ/mol)
CON1CC[N-]CC1	N	1615.8

CC(CO)CS(C)(=O)=O:

ion formed	atom	deprotonation enthalpy (kJ/mol)
CC(C[O-])CS(C)(=O)=O	O	1503.3
[CH2-]S(=O)(=O)CC(C)CO	C	1507.4
CC([CH-]S(C)(=O)=O)CO	C	1511.2